# Reaction enthalpies from bond strengths, computed (isolated molecules, 298.15 K, bond dissociation enthalpies in kJ/mol, ±3 kJ/mol)

ON=C(CCc1ccccc1)C(F)F + chlorine, ClCl → ON=C(CCc1cccc(Cl)c1)C(F)F + hydrogen chloride, Cl; broken C-H in ON=C(CCc1ccccc1)C(F)F 471, Cl-Cl in chlorine, ClCl 242; formed C-Cl in ON=C(CCc1cccc(Cl)c1)C(F)F 405, H-Cl in hydrogen chloride, Cl 431; ΔH 713 - 836 = -123 kJ/mol